# Computed bond dissociation enthalpy by substituent (gas phase, 298.15 K, machine-learned potential, ±2 kJ/mol)

substituent        molecule                        product                                bond dissociation enthalpy (kJ/mol)
dimethylphosphino  CP(C)CC(N)(C#N)[Si](C)(C)C      CP(C)C[C](C#N)[Si](C)(C)C + [NH2]      300
trifluoromethyl    C[Si](C)(C)C(N)(C#N)CC(F)(F)F   C[Si](C)(C)[C](C#N)CC(F)(F)F + [NH2]   304
hydroxymethyl      C[Si](C)(C)C(N)(C#N)CCO         C[Si](C)(C)[C](C#N)CCO + [NH2]         305
carbamoyl          C[Si](C)(C)C(N)(C#N)CC(N)=O     C[Si](C)(C)[C](C#N)CC(N)=O + [NH2]     307
phenoxy            C[Si](C)(C)C(N)(C#N)COc1ccccc1  C[Si](C)(C)[C](C#N)COc1ccccc1 + [NH2]  308
bromo              C[Si](C)(C)C(N)(C#N)CBr         C[Si](C)(C)[C](C#N)CBr + [NH2]         309
propargyl          C#CCCC(N)(C#N)[Si](C)(C)C       C#CCC[C](C#N)[Si](C)(C)C + [NH2]       310
H                  CC(N)(C#N)[Si](C)(C)C           C[C](C#N)[Si](C)(C)C + [NH2]           310